**Geometry and vibrations, calculated (isolated molecules, Å, at the energy minimum)**

CCO[C@@H]1C[C@@](NC)(OCC)S[C@@H]1O, C9H19NO3S

33
CCO[C@@H]1C[C@@](NC)(OCC)S[C@@H]1O C9H19NO3S
O 1.669 1.456 0.622
H -0.957 -1.898 -1.833
H 2.666 0.829 -1.082
H 0.279 -0.116 3.013
H -3.537 -2.777 -0.446
H 1.015 -1.702 2.699
C 3.987 1.787 0.323
H 0.314 1.591 -1.494
H -2.554 -3.777 -1.523
H -1.905 -3.256 0.034
H 2.981 -0.127 0.369
H 4.133 1.844 1.400
C -2.526 -2.957 -0.808
C -1.971 -1.717 -1.463
H -2.590 -1.411 -2.313
N 0.650 -0.609 0.970
O -3.328 1.441 0.336
C -1.498 0.565 -1.015
C 2.819 0.887 0.000
H -0.213 -1.109 0.798
O -1.957 -0.675 -0.497
S -0.820 1.728 1.318
C 0.484 0.722 0.451
H 1.980 -0.233 2.540
C 0.992 -0.661 2.385
H 0.483 -0.173 -1.525
C -2.016 1.655 -0.076
C 0.013 0.662 -1.007
H -3.376 0.517 0.607
H -1.917 0.712 -2.016
H -2.006 2.616 -0.584
H 4.896 1.396 -0.132
H 3.812 2.792 -0.053

Harmonic vibrations (cm^-1): 41, 48, 56, 60, 93, 120, 140, 154, 183, 199, 234, 247, 266, 270, 303, 318, 333, 365, 391, 416, 446, 461, 480, 553, 628, 665, 703, 741, 820, 824, 835, 854, 907, 924, 949, 981, 1030, 1059, 1078, 1095, 1112, 1119, 1135, 1152, 1156, 1161, 1188, 1190, 1203, 1221, 1243, 1275, 1300, 1301, 1311, 1317, 1351, 1375, 1399, 1411, 1428, 1445, 1453, 1456, 1479, 1490, 1492, 1494, 1502, 1508, 1509, 1530, 1534, 1542, 3002, 3004, 3016, 3022, 3043, 3049, 3050, 3059, 3075, 3097, 3101, 3114, 3128, 3130, 3135, 3135, 3137, 3534, 3781
Zero-point energy: 751.6 kJ/mol
Entropy at 298.15 K (vibrations below 60 cm^-1 counted as 60): 539.9 J/(mol K)
Rotational constants (GHz): 0.874, 0.412, 0.356

CCO[C@@H]1C[C@@](NC)(OCC)S[C@H]1O, C9H19NO3S

33
CCO[C@@H]1C[C@@](NC)(OCC)S[C@H]1O C9H19NO3S
H -1.318 -1.674 -1.554
C 2.320 -2.179 -2.972
H 1.471 0.745 -0.849
H -1.940 0.646 2.102
C -0.567 -1.137 -0.965
H -2.698 1.837 1.027
H 3.087 -1.978 -2.227
H 2.952 2.264 0.135
O -1.770 -2.164 0.786
C 0.973 -2.335 -2.311
C 2.086 1.934 0.704
H 0.187 -2.694 0.373
H -1.790 -2.214 1.744
O -0.639 1.920 1.130
C -1.894 1.679 1.751
O 0.668 -1.117 -1.648
H 1.689 2.783 1.251
C -1.000 0.286 -0.692
H -2.021 0.256 -0.317
H 2.407 1.170 1.421
H -0.963 0.900 -1.590
H 2.584 -3.092 -3.505
H 0.194 -2.546 -3.050
C -2.020 2.645 2.904
H -1.926 3.671 2.553
H -2.991 2.530 3.384
C -0.450 -1.810 0.406
N 1.083 1.442 -0.228
H -1.242 2.458 3.640
H 2.301 -1.355 -3.682
S 0.322 -0.606 1.506
H 0.990 -3.164 -1.597
C -0.085 0.896 0.370

Harmonic vibrations (cm^-1): 41, 48, 62, 68, 103, 115, 130, 163, 182, 202, 225, 235, 251, 261, 272, 308, 332, 339, 362, 392, 422, 446, 544, 548, 580, 588, 694, 781, 796, 822, 827, 836, 908, 938, 947, 985, 1024, 1049, 1072, 1085, 1102, 1138, 1140, 1155, 1158, 1160, 1172, 1190, 1190, 1234, 1247, 1288, 1307, 1310, 1319, 1345, 1347, 1368, 1394, 1403, 1409, 1431, 1444, 1455, 1470, 1493, 1493, 1498, 1508, 1509, 1516, 1525, 1533, 1545, 2992, 3001, 3020, 3026, 3039, 3048, 3050, 3064, 3068, 3086, 3105, 3129, 3132, 3135, 3136, 3146, 3151, 3547, 3835
Zero-point energy: 750.6 kJ/mol
Entropy at 298.15 K (vibrations below 60 cm^-1 counted as 60): 542.3 J/(mol K)
Rotational constants (GHz): 0.957, 0.416, 0.345

CCO[C@@H]1C[C@@H](NN)[C@]2(C(=O)c3cocn3)CCC[C@@]12C(C)C, C17H27N3O3

50
CCO[C@@H]1C[C@@H](NN)[C@]2(C(=O)c3cocn3)CCC[C@@]12C(C)C C17H27N3O3
H -1.839 -2.010 2.249
H 0.115 -1.072 -1.727
H -3.779 -0.195 0.685
C -0.920 -1.425 2.216
H 2.477 -0.478 -2.336
H -2.780 4.470 -0.965
C 0.037 -1.978 1.120
N 2.197 -0.977 -1.503
H -2.336 3.910 -2.579
H 0.335 1.222 -2.300
H 4.888 -3.401 1.318
C -1.962 4.393 -1.679
C 0.863 -0.548 -1.121
C -0.823 0.179 0.399
C -0.823 3.598 -1.090
H 0.878 -2.508 1.555
H 0.005 3.528 -1.805
H -1.629 5.398 -1.936
C -3.320 0.355 -0.138
C -0.286 1.489 -0.219
H -3.146 -1.855 -1.436
H 1.424 -2.695 -2.217
C -1.218 0.061 1.872
C -1.993 -0.294 -0.554
O -1.303 2.308 -0.768
H -0.464 -1.505 3.203
H 1.688 1.448 -1.189
N 3.110 -2.272 1.025
C 0.709 0.979 -1.305
H -1.471 -2.330 -1.231
H -4.014 0.319 -0.978
C 4.310 -2.501 1.427
C -2.288 -1.782 -0.766
C 3.960 -0.487 2.053
C 1.632 -0.136 1.209
H 0.242 2.063 0.538
H -2.253 0.322 2.068
H -1.755 0.110 -1.539
C 0.467 -0.708 0.364
H -2.562 -2.285 0.160
H -0.434 4.081 -0.186
H 4.210 0.452 2.506
C 2.858 -0.958 1.419
H -0.595 0.721 2.472
H -0.466 -2.681 0.468
O 1.635 0.953 1.751
N 2.296 -2.367 -1.806
H -3.198 1.393 0.155
H 2.416 -2.842 -0.919
O 4.903 -1.465 2.062

Harmonic vibrations (cm^-1): 32, 51, 64, 80, 88, 91, 97, 130, 146, 153, 168, 176, 188, 218, 224, 246, 260, 266, 278, 300, 321, 324, 330, 355, 362, 383, 389, 429, 441, 447, 485, 510, 544, 551, 587, 620, 624, 660, 690, 715, 728, 776, 788, 823, 824, 829, 856, 864, 882, 894, 914, 926, 935, 937, 944, 966, 980, 983, 999, 1007, 1022, 1045, 1055, 1060, 1090, 1097, 1100, 1123, 1130, 1142, 1154, 1159, 1171, 1178, 1191, 1191, 1203, 1211, 1232, 1235, 1242, 1262, 1274, 1288, 1300, 1302, 1309, 1324, 1327, 1335, 1339, 1344, 1347, 1351, 1391, 1400, 1410, 1411, 1418, 1422, 1450, 1486, 1492, 1493, 1497, 1506, 1506, 1509, 1515, 1520, 1530, 1534, 1545, 1563, 1589, 1681, 1717, 2986, 3001, 3018, 3032, 3037, 3042, 3047, 3053, 3055, 3090, 3093, 3094, 3100, 3102, 3111, 3125, 3127, 3131, 3132, 3144, 3158, 3175, 3285, 3314, 3408, 3524, 3539
Zero-point energy: 1145.5 kJ/mol
Entropy at 298.15 K (vibrations below 60 cm^-1 counted as 60): 639.9 J/(mol K)
Rotational constants (GHz): 0.442, 0.188, 0.174

CCO[C@@H]1C[C@@H](NN)[C@]2(C(=O)c3cocn3)CCC[C@]12C(C)C, C17H27N3O3

50
CCO[C@@H]1C[C@@H](NN)[C@]2(C(=O)c3cocn3)CCC[C@]12C(C)C C17H27N3O3
H -3.073 3.731 -0.195
H 2.544 -1.336 0.101
C 2.109 -3.256 3.298
H 0.913 1.712 1.193
H -0.948 -1.571 -1.538
H 3.184 0.190 -1.510
C -0.005 -1.550 0.996
H -0.396 1.295 4.474
O 1.253 -4.274 3.049
C 2.549 0.666 -0.764
N 0.245 0.485 2.780
C 0.221 0.879 1.381
H -1.391 2.305 1.064
H 2.666 -0.081 1.298
H 3.113 1.510 -0.370
H -3.678 2.097 0.100
H 1.918 -1.352 -2.556
H -4.511 3.148 -1.044
C -3.531 2.861 -0.662
H -1.474 0.244 -3.188
H 1.148 0.077 3.000
C -1.208 0.908 -0.606
H 0.856 2.119 3.816
H -2.046 0.234 -0.807
N -0.008 1.629 3.603
H 2.899 -3.448 4.002
C -0.141 -0.966 -1.951
H -2.593 3.114 -2.580
H -0.934 -1.264 -3.929
H 0.785 -2.644 -2.930
C 2.195 -0.336 0.351
O -1.339 2.051 -1.444
H -3.140 1.466 -2.252
C -2.672 2.352 -1.805
H -1.900 0.658 1.445
H 0.981 2.147 -1.043
H -0.425 -4.388 1.812
C 0.726 -2.473 1.900
C 1.048 -1.895 -2.183
N 1.862 -2.171 2.653
C -0.627 -0.430 -3.297
O -1.150 -1.840 0.702
H 0.158 0.109 -3.826
C 0.663 -0.292 0.467
H 1.276 1.203 -2.469
C 0.115 0.165 -0.927
C 0.369 -3.755 2.157
C -1.171 1.255 0.896
H 1.340 -2.428 -1.278
C 1.223 1.143 -1.384

Harmonic vibrations (cm^-1): 38, 44, 52, 66, 76, 78, 89, 105, 122, 130, 153, 176, 198, 205, 208, 219, 234, 251, 262, 268, 282, 286, 298, 315, 334, 355, 379, 410, 430, 445, 474, 500, 525, 572, 590, 592, 635, 676, 719, 740, 753, 772, 803, 821, 833, 835, 853, 860, 865, 868, 919, 926, 928, 934, 943, 966, 977, 987, 1007, 1024, 1031, 1060, 1062, 1074, 1088, 1094, 1101, 1113, 1136, 1143, 1154, 1160, 1163, 1186, 1190, 1200, 1206, 1218, 1234, 1243, 1250, 1257, 1285, 1287, 1306, 1317, 1326, 1333, 1339, 1343, 1348, 1356, 1369, 1375, 1385, 1395, 1404, 1405, 1408, 1422, 1423, 1483, 1486, 1493, 1496, 1497, 1499, 1507, 1512, 1517, 1521, 1524, 1529, 1558, 1601, 1669, 1719, 2960, 2986, 3023, 3030, 3039, 3041, 3057, 3067, 3069, 3074, 3084, 3086, 3090, 3099, 3105, 3109, 3118, 3118, 3129, 3130, 3138, 3141, 3286, 3310, 3446, 3467, 3578
Zero-point energy: 1142.4 kJ/mol
Entropy at 298.15 K (vibrations below 60 cm^-1 counted as 60): 659.2 J/(mol K)
Rotational constants (GHz): 0.408, 0.202, 0.175

CCO[C@@H]1C[C@@H](NO)[C@H]1OC(=O)[C@@]1(CO)Cc2ccccc2[C@H]1C, C18H25NO5

49
CCO[C@@H]1C[C@@H](NO)[C@H]1OC(=O)[C@@]1(CO)Cc2ccccc2[C@H]1C C18H25NO5
H 0.761 -1.756 5.931
C 3.363 1.264 -2.477
C -2.785 0.546 3.317
H -0.295 1.685 -3.055
N -2.633 1.813 1.124
H 4.974 1.453 -3.883
H 1.284 -2.230 -1.199
C 0.570 -2.269 -2.024
C 2.297 -0.592 -4.293
C 1.253 0.775 -1.017
O -3.708 2.694 1.491
O -0.863 -0.800 4.112
H 1.125 -0.288 3.933
C -0.073 0.184 -1.531
H -3.789 0.110 1.330
H 3.774 1.985 -1.783
H 0.992 -2.918 -2.791
H 1.638 0.205 -0.170
C 0.487 -1.178 3.885
H -1.824 2.069 -0.703
C -0.895 1.283 -2.238
H 1.122 1.806 -0.690
H -1.886 -1.402 1.737
H -0.427 -0.931 -3.376
C 3.508 0.043 -4.561
C 4.037 0.964 -3.659
H -0.638 1.001 3.145
C -1.309 0.134 3.179
O -1.219 2.369 -1.400
C -2.895 0.535 1.773
H -3.358 -0.261 3.768
H -3.008 1.485 3.815
H 4.038 -0.175 -5.478
O -1.994 -1.008 -0.723
H 1.885 -1.303 -4.997
H 0.256 -3.072 4.867
H 1.920 -2.477 4.808
C -0.993 -0.381 -0.479
C 0.336 -0.871 -2.596
H -0.358 -2.711 -1.668
C 0.880 -2.183 4.938
H -1.821 2.242 1.560
H 0.589 -1.603 2.881
H -4.043 2.988 0.640
C 1.627 -0.288 -3.116
O -0.639 -0.041 0.780
C -1.627 -0.345 1.758
C 2.156 0.631 -2.212
H -1.792 0.819 -2.657

Harmonic vibrations (cm^-1): 24, 33, 51, 53, 67, 72, 78, 100, 114, 119, 148, 152, 164, 187, 205, 216, 238, 249, 252, 266, 280, 296, 309, 318, 333, 361, 376, 401, 426, 444, 448, 463, 515, 545, 567, 586, 613, 637, 684, 720, 737, 747, 764, 780, 807, 816, 826, 835, 852, 870, 880, 904, 918, 943, 946, 958, 970, 998, 1000, 1004, 1031, 1041, 1049, 1053, 1073, 1081, 1094, 1109, 1117, 1124, 1134, 1140, 1170, 1176, 1184, 1190, 1191, 1192, 1207, 1223, 1228, 1235, 1245, 1265, 1266, 1272, 1286, 1286, 1310, 1330, 1340, 1342, 1355, 1363, 1376, 1393, 1400, 1404, 1408, 1418, 1451, 1463, 1485, 1489, 1493, 1494, 1503, 1505, 1506, 1509, 1512, 1519, 1532, 1633, 1657, 1777, 2990, 2994, 3027, 3029, 3031, 3049, 3051, 3051, 3088, 3099, 3105, 3106, 3107, 3130, 3132, 3137, 3141, 3156, 3171, 3177, 3190, 3203, 3458, 3621, 3825
Zero-point energy: 1090.8 kJ/mol
Entropy at 298.15 K (vibrations below 60 cm^-1 counted as 60): 675.3 J/(mol K)
Rotational constants (GHz): 0.374, 0.140, 0.119

CCO[C@@H]1C[C@@H](NOC)[C@H]2CCS[C@@H]2CCO1, C12H23NO3S

40
CCO[C@@H]1C[C@@H](NOC)[C@H]2CCS[C@@H]2CCO1 C12H23NO3S
H -4.497 0.299 -2.618
H 0.512 1.250 -0.919
C -3.777 -0.266 -2.031
H 0.076 4.225 -0.869
S -2.450 -0.824 -3.132
O 1.879 -1.269 1.780
C -1.147 -0.722 -1.838
C -0.046 0.004 1.370
H -1.219 -2.861 -1.610
C -3.075 0.575 -0.984
C 4.076 -0.404 2.354
H -3.723 0.767 -0.126
H -0.074 -2.305 0.400
C -1.820 -0.189 -0.555
H 3.849 0.596 1.987
C 1.315 -0.406 0.836
H 1.944 0.477 0.697
H 0.148 0.680 2.202
N -0.273 1.708 -0.465
C -0.959 0.712 0.361
H 3.520 -1.453 0.541
H -2.775 1.532 -1.412
H 0.331 4.597 0.857
H -0.556 -0.864 1.790
H -4.281 -1.121 -1.583
H -0.427 0.003 -2.207
H 3.844 -0.441 3.416
H 0.078 -2.283 -2.635
H 5.144 -0.576 2.224
C -0.152 3.923 0.153
H 3.501 -2.448 1.996
C 0.484 -2.171 -0.526
H -1.233 3.948 0.301
H -2.140 -1.052 0.038
H -1.678 1.282 0.955
H 1.145 -3.034 -0.626
C -0.461 -2.081 -1.709
C 3.282 -1.456 1.607
O 0.365 2.635 0.428
O 1.273 -0.987 -0.450

Harmonic vibrations (cm^-1): 34, 43, 44, 61, 74, 84, 115, 147, 154, 185, 199, 221, 248, 256, 266, 284, 315, 351, 363, 370, 433, 446, 486, 502, 531, 536, 601, 658, 690, 713, 750, 805, 816, 835, 867, 878, 898, 903, 930, 941, 995, 999, 1015, 1023, 1045, 1064, 1068, 1076, 1105, 1114, 1125, 1128, 1151, 1165, 1172, 1184, 1189, 1205, 1216, 1221, 1233, 1264, 1272, 1290, 1302, 1308, 1323, 1330, 1340, 1348, 1362, 1382, 1386, 1396, 1400, 1416, 1421, 1429, 1434, 1465, 1485, 1486, 1488, 1489, 1496, 1497, 1501, 1505, 1517, 1524, 1533, 3011, 3022, 3033, 3037, 3040, 3041, 3044, 3048, 3049, 3054, 3064, 3079, 3094, 3096, 3099, 3104, 3112, 3116, 3120, 3122, 3133, 3135, 3476
Zero-point energy: 927.4 kJ/mol
Entropy at 298.15 K (vibrations below 60 cm^-1 counted as 60): 572.5 J/(mol K)
Rotational constants (GHz): 0.612, 0.284, 0.216